Calculated reaction energies (isolated molecules, 298.15 K, ±0.7 kcal/mol)

reaction: type; reaction enthalpy (kcal/mol)
O=C(O)N1CCCC1 + ClCl ⇌ O=C(O)N1CCCC1Cl + Cl: chlorination of a saturated carbon; -32.7
O=C(O)N1CCCC1 + CO ⇌ COC(=O)N1CCCC1 + O: esterification with methanol; -4.0
O=C(O)N1CCCC1 + CN ⇌ CNC(=O)N1CCCC1 + O: condensation of the acid with methylamine; -3.3
O=C(O)N1CCCC1 + ClCl ⇌ O=C(O)N1CCC(Cl)C1 + Cl: chlorination of a saturated carbon; -30.1
O=CC1CCN(C(=O)O)C1 + O ⇌ O=C(O)N1CCC(C(O)O)C1: hydration of the carbonyl group; -7.9
O=CC1CCN(C(=O)O)C1 + CN ⇌ CNC(=O)N1CCC(C=O)C1 + O: condensation of the acid with methylamine; -4.1
O=CC1CCN(C(=O)O)C1 + C#N ⇌ N#CC(O)C1CCN(C(=O)O)C1: addition of hydrogen cyanide to the carbonyl group; -13.4
O=CC1CCN(C(=O)O)C1 + CO ⇌ COC(O)C1CCN(C(=O)O)C1: addition of methanol to the carbonyl group; -12.8
O=CC1CCN(C(F)(F)F)C1 + C#N ⇌ N#CC(O)C1CCN(C(F)(F)F)C1: addition of hydrogen cyanide to the carbonyl group; -15.6
O=CC1CCN(C(F)(F)F)C1 + ClCl ⇌ O=CC1(Cl)CCN(C(F)(F)F)C1 + Cl: chlorination of a saturated carbon; -29.7
O=CC1CCN(C(F)(F)F)C1 + C ⇌ C=O + CC1CCN(C(F)(F)F)C1: exchange of groups with methane; 9.0
O=CC1CCN(C(F)(F)F)C1 + ClCl ⇌ O=CC1CN(C(F)(F)F)CC1Cl + Cl: chlorination of a saturated carbon; -28.6